## Enthalpies of isomers, computed (gas phase, 298.15 K)

### C5H8F2O2S2 (±2 kJ/mol)

isomer: ΔH relative to the lowest isomer listed (kJ/mol)
- C[S@@](=O)COC(=S)CC(F)F: 67.3
- C[S@@](=O)CC(=O)SCC(F)F: 2.2
- C[S@@](=O)CSC(=O)CC(F)F: 0.0

### C11H14N2S (±1 kJ/mol)

- c1cc2c(cn1)[C@@H]1NCCC[C@@H]1CS2: 21.4
- c1cc2c(cn1)[C@@H]1NCCC[C@H]1CS2: 0.0

### C13H15F3O (±3 kJ/mol)

- OC[C@@H](CC1CC1)c1ccc(C(F)(F)F)cc1: 113.2
- O[C@@H](CC1CCC1)c1ccc(C(F)(F)F)cc1: 98.2
- CC(C)(C)c1cccc(/C=C\OC(F)(F)F)c1: 59.9
- CC(C)/C=C(\O)Cc1ccc(C(F)(F)F)cc1: 50.4
- CC(C)[C@@H](C=O)Cc1ccc(C(F)(F)F)cc1: 31.3
- FC(F)(F)O[C@@H]1CC[C@@H](Cc2ccccc2)C1: 8.2
- CC(C)CC(=O)Cc1ccc(C(F)(F)F)cc1: 5.3
- CC(C)(C)c1cccc(C(=O)CC(F)(F)F)c1: 0.0